Geometry of C=C[C@@H](C)C[C@H](C=C)[S@](C)=O, C9H16OS, calculated (isolated molecules, Å, at the energy minimum)

27
C=C[C@@H](C)C[C@H](C=C)[S@](C)=O
C 0.6684 0.7453 -2.8144
C 1.4033 0.6054 -1.7119
C 1.4504 -0.6309 -0.8655
C 2.8731 -1.1819 -0.7981
C 0.9491 -0.3416 0.5533
C -0.4811 0.1942 0.6426
C -0.8418 0.5369 2.0475
C -1.1856 1.7593 2.4520
S -1.5930 -1.1158 -0.0060
C -3.1440 -0.2440 0.2157
O -1.5626 -2.2212 0.9862
H 0.0406 -0.0615 -3.1709
H 0.6803 1.6600 -3.3898
H 2.0249 1.4328 -1.3773
H 0.8054 -1.3835 -1.3256
H 2.9091 -2.0797 -0.1814
H 3.2432 -1.4293 -1.7917
H 3.5478 -0.4442 -0.3599
H 1.0141 -1.2520 1.1542
H 1.6081 0.3965 1.0195
H -0.6160 1.0498 -0.0236
H -0.8034 -0.2842 2.7546
H -1.2319 2.5909 1.7602
H -1.4190 1.9602 3.4876
H -3.9253 -0.9223 -0.1178
H -3.2766 0.0085 1.2649
H -3.1373 0.6520 -0.4041

Rotational constants (GHz): 1.210, 0.619, 0.581